Enthalpies of homolysis, computed (gas phase, 298.15 K, ±1.9 kJ/mol)

OC(S)S:

bond  radicals formed  enthalpy of homolysis (kJ/mol)
O-H   [O]C(S)S + [H]   434
C-H   O[C](S)S + [H]   376
C-O   [OH] + S[CH]S    364
S-H   OC([S])S + [H]   356
C-S   O[CH]S + [SH]    282

OC(S)c1ccco1:

bond  radicals formed       enthalpy of homolysis (kJ/mol)
C-H   OC(S)c1[c]cco1 + [H]  504
C-H   OC(S)c1cc[c]o1 + [H]  502
C-H   OC(S)c1c[c]co1 + [H]  501
O-H   [O]C(S)c1ccco1 + [H]  434
C-C   O[CH]S + [c]1ccco1    434
S-H   OC([S])c1ccco1 + [H]  367
C-H   O[C](S)c1ccco1 + [H]  335
C-O   [OH] + S[CH]c1ccco1   323
C-S   O[CH]c1ccco1 + [SH]   238

OC(S)c1ccncc1:

bond  radicals formed        enthalpy of homolysis (kJ/mol)
C-H   OC(S)c1[c]cncc1 + [H]  475
C-H   OC(S)c1c[c]ncc1 + [H]  449
O-H   [O]C(S)c1ccncc1 + [H]  435
C-C   O[CH]S + [c]1ccncc1    400
S-H   OC([S])c1ccncc1 + [H]  370
C-H   O[C](S)c1ccncc1 + [H]  342
C-O   [OH] + S[CH]c1ccncc1   334
C-S   O[CH]c1ccncc1 + [SH]   250

OCCC(O)S:

bond  radicals formed      enthalpy of homolysis (kJ/mol)
O-H   [O]CCC(O)S + [H]     445
O-H   [O]C(S)CCO + [H]     439
C-H   OC[CH]C(O)S + [H]    423
C-O   [OH] + [CH2]CC(O)S   399
C-H   O[CH]CC(O)S + [H]    391
C-O   OCC[CH]S + [OH]      386
C-H   OCC[C](O)S + [H]     385
S-H   OCCC(O)[S] + [H]     369
C-C   [CH2]O + [CH2]C(O)S  367
C-C   [CH2]CO + O[CH]S     360
C-S   O[CH]CCO + [SH]      298

C#CCC(C)(OC)OC:

bond  radicals formed           enthalpy of homolysis (kJ/mol)
C-H   [C]#CCC(C)(OC)OC + [H]    558
C-C   [C]#C + [CH2]C(C)(OC)OC   530
C-H   C#CCC([CH2])(OC)OC + [H]  433
C-H   C#CCC(C)(O[CH2])OC + [H]  403
C-H   C#C[CH]C(C)(OC)OC + [H]   379
C-O   C#CC[C](C)OC + C[O]       379
C-C   C#CC[C](OC)OC + [CH3]     375
C-O   C#CCC(C)([O])OC + [CH3]   353
C-C   C#C[CH2] + CO[C](C)OC     322

C#CCC(OC)OC:

bond  radicals formed        enthalpy of homolysis (kJ/mol)
C-H   [C]#CCC(OC)OC + [H]    558
C-C   [C]#C + [CH2]C(OC)OC   526
C-H   C#CC[C](OC)OC + [H]    406
C-H   C#CCC(O[CH2])OC + [H]  405
C-H   C#C[CH]C(OC)OC + [H]   378
C-O   C#CC[CH]OC + C[O]      373
C-O   C#CCC([O])OC + [CH3]   350
C-C   C#C[CH2] + CO[CH]OC    324

C=C(C)C(C)(OC)OC:

bond  radicals formed             enthalpy of homolysis (kJ/mol)
C-H   [CH]=C(C)C(C)(OC)OC + [H]   467
C-H   [CH2]C(OC)(OC)C(=C)C + [H]  429
C-C   C=[C]C(C)(OC)OC + [CH3]     424
C-H   [CH2]OC(C)(OC)C(=C)C + [H]  402
C-C   C=[C]C + CO[C](C)OC         397
C-H   [CH2]C(=C)C(C)(OC)OC + [H]  369
C-O   C=C(C)C(C)([O])OC + [CH3]   349
C-O   C=C(C)[C](C)OC + C[O]       327
C-C   C=C(C)[C](OC)OC + [CH3]     325

C=CC(C)(OC)OC:

bond  radicals formed          enthalpy of homolysis (kJ/mol)
C-H   [CH]=CC(C)(OC)OC + [H]   466
C-H   C=[C]C(C)(OC)OC + [H]    462
C-H   [CH2]C(C=C)(OC)OC + [H]  430
C-C   [CH]=C + CO[C](C)OC      407
C-H   [CH2]OC(C)(C=C)OC + [H]  405
C-O   C=CC(C)([O])OC + [CH3]   352
C-C   C=C[C](OC)OC + [CH3]     321
C-O   C=C[C](C)OC + C[O]       317